Molecules relaxed and distorted: computed positions (Å); atoms in the order of the SMILES, hydrogens last

# O=C(CC1CCC1)c1ccc([N+](=O)[O-])cc1

162.9 kcal/mol higher:
29
positions
O -0.468 1.170 -1.496
C -0.001 0.376 -0.518
C -0.311 -0.901 -0.706
C -1.266 -1.394 -1.763
C -2.630 -1.045 -1.702
C -3.210 -2.358 -2.288
C -1.618 -2.974 -1.754
C 0.885 1.003 0.459
C 1.329 0.193 1.333
C 2.194 0.794 2.429
C 2.427 2.196 2.267
N 3.236 2.627 3.486
O 3.605 2.049 4.345
O 3.459 3.930 3.350
C 1.970 2.936 1.410
C 1.041 2.418 0.468
H -0.716 -1.343 0.298
H 0.465 -1.689 -0.739
H -0.814 -1.241 -2.787
H -3.092 -0.862 -0.727
H -3.008 -0.069 -2.252
H -3.179 -2.336 -3.477
H -3.852 -2.840 -1.854
H -1.117 -3.812 -2.420
H -1.962 -3.314 -0.877
H 1.152 -0.881 1.326
H 2.614 0.289 3.234
H 2.072 4.036 1.475
H 0.803 2.835 -0.421

Relaxed:
29
positions
O -0.432 1.168 -1.555
C -0.014 0.442 -0.676
C -0.339 -1.033 -0.647
C -1.253 -1.460 -1.771
C -2.726 -1.001 -1.754
C -3.115 -2.391 -2.303
C -1.760 -2.919 -1.782
C 0.848 1.009 0.416
C 1.384 0.213 1.427
C 2.182 0.773 2.417
C 2.426 2.136 2.371
N 3.274 2.734 3.412
O 3.719 1.991 4.274
O 3.479 3.936 3.350
C 1.906 2.955 1.379
C 1.114 2.380 0.399
H -0.798 -1.267 0.319
H 0.601 -1.593 -0.677
H -0.806 -1.209 -2.733
H -3.076 -0.874 -0.727
H -2.987 -0.118 -2.330
H -3.143 -2.390 -3.391
H -4.021 -2.856 -1.924
H -1.220 -3.647 -2.384
H -1.856 -3.300 -0.764
H 1.186 -0.849 1.452
H 2.609 0.179 3.209
H 2.126 4.011 1.388
H 0.689 2.978 -0.393

# C=C/C=C(/B(O)O)C(=O)F

Relaxed:
16
positions
C 2.195 1.988 0.970
C 0.936 1.536 0.891
C 0.620 0.352 0.117
C -0.586 -0.240 -0.047
B -0.703 -1.516 -0.945
O 0.468 -2.093 -1.349
O -1.942 -1.947 -1.309
C -1.775 0.341 0.610
O -2.056 1.480 0.788
F -2.604 -0.624 1.064
H 2.441 2.869 1.544
H 3.002 1.484 0.455
H 0.135 2.054 1.398
H 1.464 -0.126 -0.369
H 0.371 -2.837 -1.943
H -1.964 -2.718 -1.876

64.1 kcal/mol higher:
16
positions
C 2.087 2.170 1.011
C 0.944 1.540 0.874
C 0.548 0.346 0.006
C -0.573 -0.200 0.009
B -0.663 -1.492 -0.954
O 0.480 -2.092 -1.243
O -1.875 -1.978 -1.227
C -1.778 0.338 0.577
O -2.086 1.498 0.826
F -2.511 -0.686 1.001
H 2.453 2.738 1.585
H 2.960 1.569 0.444
H 0.037 2.018 1.332
H 1.416 -0.102 -0.397
H 0.336 -2.852 -1.965
H -2.093 -2.700 -1.740

# CO/C(Cc1ccncc1)=N\Cc1ccco1

Relaxed:
31
positions
C -0.574 -2.327 -1.290
O -0.429 -1.862 0.049
C 0.763 -1.341 0.445
C 1.804 -1.026 -0.591
C 1.430 0.178 -1.424
C 0.667 1.220 -0.905
C 0.377 2.310 -1.717
N 0.787 2.432 -2.982
C 1.521 1.429 -3.470
C 1.860 0.296 -2.743
N 0.977 -1.034 1.657
C -0.127 -1.230 2.600
C -1.060 -0.071 2.548
C -2.226 0.160 1.892
C -2.595 1.512 2.187
C -1.623 1.995 2.995
O -0.677 1.048 3.228
H 0.096 -3.163 -1.489
H -0.401 -1.530 -2.009
H -1.601 -2.668 -1.369
H 1.992 -1.877 -1.245
H 2.720 -0.819 -0.041
H 0.300 1.188 0.113
H -0.218 3.128 -1.329
H 1.850 1.536 -4.496
H 2.454 -0.483 -3.202
H 0.301 -1.299 3.598
H -0.689 -2.141 2.392
H -2.746 -0.547 1.270
H -3.465 2.045 1.846
H -1.468 2.942 3.479

50.7 kcal/mol higher:
31
positions
C -0.574 -2.327 -1.290
O -0.429 -1.862 0.049
C 0.763 -1.341 0.445
C 1.804 -1.026 -0.591
C 1.430 0.178 -1.424
C 0.667 1.220 -0.905
C 0.377 2.310 -1.717
N 0.787 2.432 -2.982
C 1.521 1.429 -3.470
C 1.860 0.296 -2.743
N 0.977 -1.034 1.657
C -0.127 -1.230 2.600
C -1.060 -0.071 2.548
C -2.226 0.160 1.892
C -2.595 1.512 2.187
C -1.623 1.995 2.995
O -0.394 0.763 3.299
H 0.096 -3.163 -1.489
H -0.401 -1.530 -2.009
H -1.601 -2.668 -1.369
H 1.992 -1.877 -1.245
H 2.720 -0.819 -0.041
H 0.300 1.188 0.113
H -0.218 3.128 -1.329
H 1.850 1.536 -4.496
H 2.454 -0.483 -3.202
H 0.301 -1.299 3.598
H -0.689 -2.141 2.392
H -2.746 -0.547 1.270
H -3.465 2.045 1.846
H -1.468 2.942 3.479